Tautomers, computed (gas phase, 298.15 K, from a machine-learned potential, ±0.03 eV)

tautomer A	tautomer B	ΔH (A to B) (eV)	ΔG (A to B) (eV)	B at equilibrium (%)
COc1cc2ccc(C(C)=O)cc2o1	C=C(O)c1ccc2cc(OC)oc2c1	0.569	0.582	<1
COc1cc2ccc(NC(C)=O)cc2o1	C=C(O)Nc1ccc2cc(OC)oc2c1	1.056	1.081	<1
COc1cc2ccc(NC(C)=O)cc2o1	COc1cc2ccc(N=C(C)O)cc2o1	0.457	0.481	<1
COc1cc2ccc(OC(C)=O)cc2o1	C=C(O)Oc1ccc2cc(OC)oc2c1	1.044	1.068	<1